## Calculated vibrations of NC(=O)CO/C=C\O, C4H7NO3 (isolated molecules, harmonic)

Vibrational wavenumbers, cm⁻¹: 23, 56, 93, 178, 271, 304, 344, 474, 503, 513, 552, 569, 670, 724, 762, 871, 883, 976, 1054, 1096, 1104, 1153, 1232, 1306, 1363, 1370, 1399, 1424, 1484, 1612, 1736, 1778, 3072, 3133, 3212, 3255, 3605, 3746, 3791
Zero-point energy: 73.9 kcal/mol
Entropy at 298.15 K (vibrations below 60 cm^-1 counted as 60): 387.0 J/(mol K)
Rotational constants (GHz): 6.249, 0.930, 0.893